## Enthalpies of homolysis, computed (isolated molecules, 298.15 K, machine-learned potential, ±0.02 eV)

### CC(=O)Cc1cc(=O)c2ccccc2o1

bond  radicals formed                                      enthalpy of homolysis (eV)
C-H   CC(=O)Cc1[c]c(=O)c2ccccc2o1 + hydrogen atom ([H])    5.050
C-H   CC(=O)Cc1cc(=O)c2[c]cccc2o1 + hydrogen atom ([H])    5.005
C-H   CC(=O)Cc1cc(=O)c2ccc[c]c2o1 + hydrogen atom ([H])    5.002
C-H   CC(=O)Cc1cc(=O)c2c[c]ccc2o1 + hydrogen atom ([H])    4.927
C-H   CC(=O)Cc1cc(=O)c2cc[c]cc2o1 + hydrogen atom ([H])    4.908
C-C   [CH2]C(C)=O + O=c1c[c]oc2ccccc12                     4.299
C-H   [CH2]C(=O)Cc1cc(=O)c2ccccc2o1 + hydrogen atom ([H])  4.173
C-H   CC(=O)[CH]c1cc(=O)c2ccccc2o1 + hydrogen atom ([H])   3.717
C-C   methyl radical ([CH3]) + O=[C]Cc1cc(=O)c2ccccc2o1    3.708
C-C   acetyl radical (C[C]=O) + [CH2]c1cc(=O)c2ccccc2o1    3.063

### hydroxycyclopentane (OC1CCCC1)

bond  radicals formed                       enthalpy of homolysis (eV)
O-H   [O]C1CCCC1 + hydrogen atom ([H])      4.527
C-H   OC1[CH]CCC1 + hydrogen atom ([H])     4.208
C-H   OC1C[CH]CC1 + hydrogen atom ([H])     4.188
C-H   O[C]1CCCC1 + hydrogen atom ([H])      4.064
C-O   hydroxyl radical ([OH]) + [CH]1CCCC1  4.032